## Bond dissociation enthalpy by substituent, calculated (gas phase, 298.15 K, ±1.9 kJ/mol)

| substituent | molecule | product | bond dissociation enthalpy (kJ/mol) |
| --- | --- | --- | --- |
| ethynyl | C#CCC(N)CC(=O)O | C#C[CH2] + N[CH]CC(=O)O | 303.9 |
| formyl | NC(CC=O)CC(=O)O | N[CH]CC(=O)O + [CH2]C=O | 322.5 |
| mercapto | NC(CS)CC(=O)O | N[CH]CC(=O)O + [CH2]S | 325.1 |
| acetyl | CC(=O)CC(N)CC(=O)O | [CH2]C(C)=O + N[CH]CC(=O)O | 331.0 |
| carboxy | NC(CC(=O)O)CC(=O)O | N[CH]CC(=O)O + [CH2]C(=O)O | 334.2 |
| acetamido | CC(=O)NCC(N)CC(=O)O | [CH2]NC(C)=O + N[CH]CC(=O)O | 335.6 |
| trimethylsilyl | C[Si](C)(C)CC(N)CC(=O)O | [CH2][Si](C)(C)C + N[CH]CC(=O)O | 337.2 |
| carbamoyl | NC(=O)CC(N)CC(=O)O | [CH2]C(N)=O + N[CH]CC(=O)O | 343.8 |
| chloro | NC(CCl)CC(=O)O | N[CH]CC(=O)O + [CH2]Cl | 344.4 |
| H | CC(N)CC(=O)O | [CH3] + N[CH]CC(=O)O | 349.4 |
| hydroxymethyl | NC(CCO)CC(=O)O | N[CH]CC(=O)O + [CH2]CO | 352.6 |
| difluoromethyl | NC(CC(=O)O)CC(F)F | N[CH]CC(=O)O + [CH2]C(F)F | 354.3 |